## Reaction enthalpies from bond strengths (computed, isolated molecules, 298.15 K, bond dissociation enthalpies in kJ/mol, from a machine-learned potential, ±2 kJ/mol)

OCc1cccc(Cc2ccccc2)c1 + [H][H] → Cc1cccc(CO)c1 + c1ccccc1: ΔH -32 kJ/mol
  broken: C-C in OCc1cccc(Cc2ccccc2)c1 379, H-H in [H][H] 435
  formed: C-H in Cc1cccc(CO)c1 375, C-H in c1ccccc1 471

CC(C)c1cnc(CO)nc1 + N → NO + Cc1ncc(C(C)C)cn1: ΔH 156 kJ/mol
  broken: O-C in CC(C)c1cnc(CO)nc1 359, N-H in N 449
  formed: O-N in NO 266, C-H in Cc1ncc(C(C)C)cn1 386